A relaxed molecule: computed positions (Å); atoms in the order of the SMILES, hydrogens last

20
C6H11ClO2
C -2.121 -0.257 -0.866
C -1.269 0.300 -0.004
C -1.577 0.451 1.458
C 0.059 0.843 -0.452
O 0.178 0.754 -1.854
C 1.242 0.127 0.210
O 2.394 0.741 -0.339
C 1.210 -1.359 -0.077
Cl 2.682 -2.136 0.582
H -1.877 -0.340 -1.913
H -3.080 -0.624 -0.527
H -1.460 1.489 1.774
H -2.598 0.141 1.666
H -0.910 -0.149 2.078
H 0.123 1.892 -0.137
H 1.083 1.007 -2.058
H 1.210 0.289 1.291
H 3.158 0.214 -0.085
H 0.358 -1.834 0.398
H 1.194 -1.549 -1.145

SMILES: C=C(C)[C@H](O)[C@H](O)CCl